Computed binding of pairs of molecules (isolated molecules, best geometry found, against the relaxed molecules far apart, machine-learned potential, ±0.1 kcal/mol)

pair: binding energy (kcal/mol)
C=C[P@@H]C with N (ammonia): 3.1
S/C=C/Br with CF (fluoromethane): 3.5
ClCOCBr with CCl (chloromethane): 3.5
ClC(Cl)Br with c1ccncc1 (pyridine): 6.2
C[C@@H](Br)C#N with c1cnc[nH]1: 7.9
N#CC/C=C/N with Nc1ccccc1 (aniline): 8.0